Calculated geometry of NC[C@@H]1C[C@@H]2CCC[C@H]1C2, C9H17N (gas phase, Å, at the energy minimum)

Rotational constants (GHz): 2.195, 1.101, 1.009

27
NC[C@@H]1C[C@@H]2CCC[C@H]1C2 C9H17N
H -0.906 -0.284 2.429
H 0.690 1.189 1.715
C 1.887 -0.346 0.893
H -1.948 1.673 -0.878
H -2.755 -0.074 0.960
H -0.201 0.790 -2.417
H -0.412 -1.541 1.311
H 3.060 1.302 1.172
C -0.495 -1.115 -1.451
H 3.848 0.072 0.468
C 0.106 1.099 -0.329
H 1.280 0.067 -1.821
H -0.600 -1.579 -2.433
H -1.489 2.053 0.789
H 0.118 -1.799 -0.862
N 2.962 0.561 0.489
C 0.228 0.229 -1.583
C -1.863 -0.986 -0.780
C -0.640 -0.476 1.390
H 1.829 -1.142 0.150
H 2.066 -0.829 1.862
H -2.228 -1.976 -0.498
C 0.568 0.400 0.964
H -2.587 -0.568 -1.485
C -1.794 -0.074 0.446
C -1.374 1.325 -0.017
H 0.652 2.028 -0.487